# Calculated reaction enthalpies from bond strengths (gas phase, 298.15 K, bond dissociation enthalpies in kJ/mol, machine-learned potential, ±2 kJ/mol)

NC(=O)C1CCC(F)C1 + F (hydrogen fluoride) -> FF (fluorine) + NC(=O)C1CCCC1 (carbamoylcyclopentane): ΔH 481.8 kJ/mol
  broken: F-C in NC(=O)C1CCC(F)C1 478.1, F-H in F (hydrogen fluoride) 570.3
  formed: F-F in FF (fluorine) 160.4, C-H in NC(=O)C1CCCC1 (carbamoylcyclopentane) 406.2

C#CC(Cl)CO + OO (hydrogen peroxide) -> C#CC(Cl)C(O)O + O (water): ΔH -295.7 kJ/mol
  broken: C-H in C#CC(Cl)CO 394.1, O-O in OO (hydrogen peroxide) 209.5
  formed: C-O in C#CC(Cl)C(O)O 402.9, H-O in O (water) 496.4

CC(C)CC(C)(C)C + BrBr (bromine) -> CC(Br)CC(C)(C)C + CBr (bromomethane): ΔH -31.8 kJ/mol
  broken: C-C in CC(C)CC(C)(C)C 358.2, Br-Br in BrBr (bromine) 192.5
  formed: C-Br in CC(Br)CC(C)(C)C 289.0, C-Br in CBr (bromomethane) 293.5